Computed acidities of CN(C)c1cccc(C(N)=O)c1 (isolated molecules, 298.15 K, from a machine-learned potential, ±2 kJ/mol)

| ion formed | atom | deprotonation enthalpy (kJ/mol) |
| --- | --- | --- |
| CN(C)c1cccc(C([NH-])=O)c1 | N | 1488 |